## Calculated heats of reaction (gas phase, 298.15 K, ±3 kJ/mol)

reaction                                                                                                                  reaction enthalpy (kJ/mol)  Gibbs energy of reaction (kJ/mol)
ammonia (N) + O=NOCCCC(=O)O = NC(=O)CCCON=O + water (O)                                                                   -4.3                        -6.1
C=C(CN(C)C)C(C)C + water (O) = CC(C)C(CO)CN(C)C                                                                           -32.5                       15.2
NC(=O)c1ccc(NC(=O)CCl)o1 + hydrogen chloride (Cl) = CC(=O)Nc1ccc(C(N)=O)o1 + chlorine (ClCl)                              110.8                       105.7
CSc1ccc2nc(C(N)=O)[nH]c2c1[N+](=O)[O-] + water (O) = CSc1ccc2nc(C(N)=O)[nH]c2c1 + nitric acid (O[N+](=O)[O-])             107.9                       99.3
CN(C)c1oc(CO)cc1CCBr = C=Cc1cc(CO)oc1N(C)C + hydrogen bromide (Br)                                                        58.1                        14.5
ClCc1nnon1 + hydrogen chloride (Cl) = Cc1nnon1 + chlorine (ClCl)                                                          93.2                        91.5
CCC(NC=Cc1ccc([N+](=O)[O-])cc1)C1CC1 = C=CC(NC=Cc1ccc([N+](=O)[O-])cc1)C1CC1 + hydrogen ([H][H])                          126.2                       90.2
CC(C)(C)c1cc(Cl)cc(S(=O)(=O)NCC(=O)O)c1 + hydrogen chloride (Cl) = CC(C)(C)c1cccc(S(=O)(=O)NCC(=O)O)c1 + chlorine (ClCl)  113.4                       112.3
CNc1cccc(C(=O)OC)c1 + water (O) = CNc1cccc(C(=O)O)c1 + methanol (CO)                                                      20.0                        14.9
CN=C1CC1S(C)(=O)=O + water (O) = CS(=O)(=O)C1CC1=O + methylamine (CN)                                                     30.4                        25.0
CC(C)(C)CC(C)(C)C + fluoroform (FC(F)F) = CC(C)(C)CC(C)(C)C(F)(F)F + methane (C)                                          -38.9                       -32.3
ClCOCc1ccn[nH]1 + hydrogen chloride (Cl) = COCc1ccn[nH]1 + chlorine (ClCl)                                                134.3                       130.9